**Computed enthalpies of isomers (isolated molecules, 298.15 K, ±0.2 kcal/mol)**

C4H5F2NO2:

isomer: ΔH relative to the lowest isomer listed (kcal/mol)
O=C(CCF)O/N=C\F: 0.0
O=C(CCF)O/N=C/F: 1.4

C16H35N2OP:

CC(C)OC[P@@](C)[C@H]1CC[C@H](CN(C)C)CN1C(C)C: 0.0
CC(C)OC[P@@](C)[C@@H]1CC[C@@H](CN(C)C)CN1C(C)C: 0.5
CC(C)OC[P@@](C)[C@H]1CC[C@@H](CN(C)C)CN1C(C)C: 1.4

C9H11BO3:

OB(O)/C=C\[C@@H](O)c1ccccc1: 0.0
OB(O)/C=C/[C@@H](O)c1ccccc1: 0.6

C12H15NS:

C=C[C@@H](N)S/C=C/Cc1ccccc1: 0.0
C=C[C@@H](N)S/C=C\Cc1ccccc1: 0.2